# Calculated proton affinities (isolated molecules, 298.15 K, ±2 kJ/mol)

## Nc1cc(CC(=O)O)n[nH]1

ion formed	atom	proton affinity (kJ/mol)
Nc1cc(CC(=O)O)[nH+][nH]1	N	960.3
[NH3+]c1cc(CC(=O)O)n[nH]1	N	833.4

## Nc1cc(CF)n[nH]1

ion formed	atom	proton affinity (kJ/mol)
Nc1cc(CF)[nH+][nH]1	N	930.3
[NH3+]c1cc(CF)n[nH]1	N	818.4

## Nc1cc(Cc2ccccc2)[nH]n1

ion formed	atom	proton affinity (kJ/mol)
Nc1cc(Cc2ccccc2)[nH][nH+]1	N	956.5
[NH3+]c1cc(Cc2ccccc2)[nH]n1	N	903.4